Geometry of O=[N+]([O-])[C@H]1N[C@]2(/C=N/O)CC[C@@H]2S1, C6H9N3O3S, calculated (isolated molecules, Å, at the energy minimum)

Rotational constants (GHz): 1.140, 0.555, 0.427

22
O=[N+]([O-])[C@H]1N[C@]2(/C=N/O)CC[C@@H]2S1 C6H9N3O3S
O 1.9148 -2.0783 0.0276
C -0.0383 0.3525 -0.1559
O -0.9053 -0.2386 -3.6180
N 2.4031 -1.4709 0.9645
H -1.5806 0.2264 -4.1167
O 3.3591 -1.8247 1.6316
C -1.9596 0.3117 0.8494
H -0.8840 -1.6574 0.4738
H -0.6756 2.0875 1.0022
S 0.2466 -0.6046 2.3334
H 1.5620 1.5515 0.3479
H -2.7216 -0.0264 0.1508
H -1.5080 1.9992 -0.5767
C 1.7244 -0.1659 1.3814
N 1.3557 0.5716 0.2285
C -0.1129 -0.1214 -1.5707
N -0.9824 0.3684 -2.3599
H 2.4584 0.3343 2.0034
H 0.5775 -0.9007 -1.8803
H -2.4079 0.4986 1.8208
C -1.0827 1.4260 0.2401
C -0.7427 -0.6386 0.8226